Computed reaction enthalpies from bond strengths (isolated molecules, 298.15 K, bond dissociation enthalpies in kcal/mol, ±0.5 kcal/mol)

O=C(O)c1cscc1[N+](=O)[O-] + water, O → O=C(O)O + O=[N+]([O-])c1ccsc1: ΔH -5.5 kcal/mol
  broken: C-C in O=C(O)c1cscc1[N+](=O)[O-] 105.3, O-H in water, O 118.6
  formed: C-O in O=C(O)O 111.2, C-H in O=[N+]([O-])c1ccsc1 118.2